Reaction thermochemistry, calculated (gas phase, 298.15 K, ±3 kJ/mol)

reaction,type,heat of reaction (kJ/mol)
C#CC1CCCC1NC(C)=O + C -> C#CC1CCCC1NC=O + CC,exchange of groups with methane,37
C#CC1CCCC1NC(C)=O + C -> C#C + CC(=O)NC1CCCC1C,exchange of groups with methane,31
C#CC1CCCC1NC(C)=O + O -> C#CC1CCCC1N + CC(=O)O,hydrolysis of the C(=O)-N bond,23
C#CC1CCCC1NC(C)=O + ClCl -> C#CC1CCC(Cl)C1NC(C)=O + Cl,chlorination of a saturated carbon,-130
C#CC1CCCC1NC(C)=O + ClCl -> C#CC1CCCC1NC(=O)CCl + Cl,chlorination of a saturated carbon,-113
C#CC1CCCC1NC(C)=O + [H][H] -> C=CC1CCCC1NC(C)=O,hydrogenation of the C#C bond to C=C,-167